Electron affinities of radicals (computed, gas phase, 298.15 K, ±0.02 eV)

| radical | anion | electron affinity (eV) |
| --- | --- | --- |
| CC(S)=C[NH] | CC(S)=C[NH-] | 1.254 |
| CC([S])=CN | CC([S-])=CN | 1.714 |
| CC(=O)C[CH]S(N)(=O)=O | CC(=O)C[CH-]S(N)(=O)=O | 2.209 |
| Cc1cnc([S])nc1 | Cc1cnc([S-])nc1 | 2.687 |
| [CH2]C(=O)CCS(N)(=O)=O | [CH2-]C(=O)CCS(N)(=O)=O | 2.814 |
| CC(=O)[CH]CS(N)(=O)=O | CC(=O)[CH-]CS(N)(=O)=O | 2.819 |
| [CH2]S(=O)(=O)CC(=O)Cl | [CH2-]S(=O)(=O)CC(=O)Cl | 2.844 |
| CC(=O)CCS([NH])(=O)=O | CC(=O)CCS([NH-])(=O)=O | 3.420 |
| CS(=O)(=O)[CH]C(=O)Cl | CS(=O)(=O)[CH-]C(=O)Cl | 3.832 |